# Weakest bonds (computed, isolated molecules, 298.15 K, machine-learned potential, ±0.02 eV)

{"molecule": "Nc1ccc(CC(=O)OO)cc1", "weakest_bond": "O-O", "bond_dissociation_enthalpy_ev": 1.977}
{"molecule": "OOC1CCCC1C(F)(F)F", "weakest_bond": "O-O", "bond_dissociation_enthalpy_ev": 1.974}
{"molecule": "O=[N+]([O-])NC(=S)NC1CC1", "weakest_bond": "N-N", "bond_dissociation_enthalpy_ev": 1.666}